Bond lengths and angles, computed (gas phase, atoms numbered as in the SMILES, hydrogens last)

C#C[C@H]1CCC=C1Cl

bond	length (Å)
C1#C2	1.205
C2-C3	1.459
C3-C4	1.546
C4-C5	1.539
C5-C6	1.504
C6=C7	1.331
C7-Cl8	1.715
C7-C3	1.514

angle	value (degrees)
C1-C2-C3	179.1
C2-C3-C4	113.5
C2-C3-C7	114.6
C4-C3-C7	101.3
C3-C4-C5	105.6
C4-C5-C6	103.2
C5-C6-C7	110.7
C6-C7-Cl8	126.1
C6-C7-C3	113.1
Cl8-C7-C3	120.7

OC[C@H]1C=CCOO1

bond	length (Å)
O1-C2	1.411
C2-C3	1.519
C3-C4	1.497
C4=C5	1.331
C5-C6	1.496
C6-O7	1.416
O7-O8	1.457
O8-C3	1.428

angle	value (degrees)
O1-C2-C3	111.2
C2-C3-C4	113.7
C2-C3-O8	110.5
C4-C3-O8	110.6
C3-C4-C5	120.3
C4-C5-C6	119.9
C5-C6-O7	111.0
C6-O7-O8	105.9
O7-O8-C3	106.7

C=C(C)[C@]1(N)[C@@H](C(=O)N(C)c2cnon2)[C@H]1OCOC1CCCC1

bond	length (Å)
C1=C2	1.334
C2-C3	1.500
C2-C4	1.493
C4-N5	1.439
C4-C6	1.521
C6-C7	1.500
C7=O8	1.218
C7-N9	1.378
N9-C10	1.461
N9-C11	1.387
C11:C12	1.428
C12:N13	1.300
N13:O14	1.364
O14:N15	1.370
C6-C16	1.504
C16-O17	1.389
O17-C18	1.431
C18-O19	1.373
O19-C20	1.426
C20-C21	1.539
C21-C22	1.547
C22-C23	1.537
C23-C24	1.524
C16-C4	1.510
C24-C20	1.517
N15:C11	1.308

angle	value (degrees)
C1-C2-C3	122.8
C1-C2-C4	122.2
C3-C2-C4	115.0
C2-C4-N5	113.6
C2-C4-C6	119.0
C2-C4-C16	117.5
N5-C4-C6	120.8
N5-C4-C16	115.9
C6-C4-C16	59.5
C4-C6-C7	118.4
C4-C6-C16	59.9
C7-C6-C16	120.6
C6-C7-O8	121.5
C6-C7-N9	116.7

C=C(C)[C@]1(N)[C@@H](OCOC2CCCC2)[C@@H]1C(=O)N(C)c1cnon1

bond	length (Å)
C1=C2	1.333
C2-C3	1.500
C2-C4	1.493
C4-N5	1.444
C4-C6	1.491
C6-O7	1.393
O7-C8	1.412
C8-O9	1.392
O9-C10	1.422
C10-C11	1.526
C11-C12	1.544
C12-C13	1.544
C13-C14	1.526
C6-C15	1.511
C15-C16	1.483
C16=O17	1.217
C16-N18	1.386
N18-C19	1.461
N18-C20	1.385
C20:C21	1.429
C21:N22	1.300
N22:O23	1.364
O23:N24	1.371
C15-C4	1.530
N24:C20	1.308
C14-C10	1.525

angle	value (degrees)
C1-C2-C3	123.1
C1-C2-C4	121.1
C3-C2-C4	115.8
C2-C4-N5	112.6
C2-C4-C6	120.6
C2-C4-C15	119.2
N5-C4-C6	120.1
N5-C4-C15	114.4
C6-C4-C15	60.0
C4-C6-O7	116.3
C4-C6-C15	61.3
O7-C6-C15	118.0
C6-O7-C8	112.9
O7-C8-O9	113.2

C=C(C)[C@@]1(N)[C@@H](C(=O)N(C)c2cnon2)[C@H]1OCOC1CCCC1

bond	length (Å)
C1=C2	1.334
C2-C3	1.501
C2-C4	1.498
C4-N5	1.447
C4-C6	1.532
C6-C7	1.491
C7=O8	1.214
C7-N9	1.390
N9-C10	1.460
N9-C11	1.386
C11:C12	1.429
C12:N13	1.300
N13:O14	1.364
O14:N15	1.371
C6-C16	1.515
C16-O17	1.384
O17-C18	1.412
C18-O19	1.391
O19-C20	1.429
C20-C21	1.536
C21-C22	1.528
C22-C23	1.527
C23-C24	1.531
C16-C4	1.490
C24-C20	1.545
N15:C11	1.308

angle	value (degrees)
C1-C2-C3	122.3
C1-C2-C4	122.7
C3-C2-C4	114.8
C2-C4-N5	116.6
C2-C4-C6	121.7
C2-C4-C16	118.4
N5-C4-C6	113.6
N5-C4-C16	114.3
C6-C4-C16	60.1
C4-C6-C7	124.1
C4-C6-C16	58.5
C7-C6-C16	123.0
C6-C7-O8	124.3
C6-C7-N9	114.5

CS[C@H]1NC[C@@H](C(C)(C)C)N1

bond	length (Å)
C1-S2	1.803
S2-C3	1.801
C3-N4	1.449
N4-C5	1.466
C5-C6	1.546
C6-C7	1.540
C7-C8	1.527
C7-C9	1.526
C7-C10	1.527
C6-N11	1.474
N11-C3	1.458

angle	value (degrees)
C1-S2-C3	98.6
S2-C3-N4	113.0
S2-C3-N11	108.6
N4-C3-N11	105.4
C3-N4-C5	102.9
N4-C5-C6	106.3
C5-C6-C7	115.3
C5-C6-N11	102.6
C7-C6-N11	111.8
C6-C7-C8	108.5
C6-C7-C9	111.2
C6-C7-C10	109.0
C8-C7-C9	109.0
C8-C7-C10	108.9